Computed proton affinities (isolated molecules, 298.15 K, machine-learned potential, ±0.02 eV)

**CN(C)c1ccc(Br)nc1**

ion formed	atom	proton affinity (eV)
CN(C)c1ccc(Br)[nH+]c1	N	9.834
C[NH+](C)c1ccc(Br)nc1	N	9.357

**CN(C)c1ccc(C(F)(F)F)cn1**

ion formed	atom	proton affinity (eV)
CN(C)c1ccc(C(F)(F)F)c[nH+]1	N	9.751
C[NH+](C)c1ccc(C(F)(F)F)cn1	N	9.320

**CN(C)c1ccc(C(F)(F)F)nc1**

ion formed	atom	proton affinity (eV)
CN(C)c1ccc(C(F)(F)F)[nH+]c1	N	9.684
C[NH+](C)c1ccc(C(F)(F)F)nc1	N	9.145

**CN(C)c1ccc(C(N)=O)cn1**

ion formed	atom	proton affinity (eV)
CN(C)c1ccc(C(N)=O)c[nH+]1	N	9.937
CN(C)c1ccc(C(N)=[OH+])cn1	O	9.607
C[NH+](C)c1ccc(C(N)=O)cn1	N	9.485

**CN(C)c1ccc(C(N)=O)nc1**

ion formed	atom	proton affinity (eV)
CN(C)c1ccc(C(N)=O)[nH+]c1	N	9.998
CN(C)c1ccc(C(N)=[OH+])nc1	O	9.825
C[NH+](C)c1ccc(C(N)=O)nc1	N	9.338

**CN(C)c1ccc(C2CC2)cn1**

ion formed	atom	proton affinity (eV)
CN(C)c1ccc(C2CC2)c[nH+]1	N	10.244
C[NH+](C)c1ccc(C2CC2)cn1	N	9.842

**CN(C)c1ccc(C2CC2)nc1**

ion formed	atom	proton affinity (eV)
CN(C)c1ccc(C2CC2)[nH+]c1	N	10.315
C[NH+](C)c1ccc(C2CC2)nc1	N	9.764

**CN(C)c1ccc(C=O)cn1**

ion formed	atom	proton affinity (eV)
CN(C)c1ccc(C=O)c[nH+]1	N	9.778
CN(C)c1ccc(C=[OH+])cn1	O	9.505
C[NH+](C)c1ccc(C=O)cn1	N	9.329

**CN(C)c1ccc(CO)cn1**

ion formed	atom	proton affinity (eV)
CN(C)c1ccc(CO)c[nH+]1	N	10.211
C[NH+](C)c1ccc(CO)cn1	N	9.753

**CN(C)c1ccc(Cc2ccccc2)cn1**

ion formed	atom	proton affinity (eV)
CN(C)c1ccc(Cc2ccccc2)c[nH+]1	N	10.246
C[NH+](C)c1ccc(Cc2ccccc2)cn1	N	9.814

**CN(C)c1ccc(Cc2ccccc2)nc1**

ion formed	atom	proton affinity (eV)
CN(C)c1ccc(Cc2ccccc2)[nH+]c1	N	10.426
C[NH+](C)c1ccc(Cc2ccccc2)nc1	N	9.651

**CN(C)c1ccc(Cl)cn1**

ion formed	atom	proton affinity (eV)
CN(C)c1ccc(Cl)c[nH+]1	N	9.862
C[NH+](C)c1ccc(Cl)cn1	N	9.523